# Weakest bonds (calculated, isolated molecules, 298.15 K, machine-learned potential, ±0.5 kcal/mol)

molecule: weakest bond, bond dissociation enthalpy (kcal/mol)
CC(=O)OOCCc1ccccc1: O-O, 36.9
CC(C)C1CCN([N+](=O)[O-])C1: N-N, 47.5
CC#CC=CCOO: O-O, 44.5
O=C(O)CC(=O)OOC(F)(F)F: O-O, 41.5
C#CN1CCN([N+](=O)[O-])CC1: N-N, 47.2
O=C(C[N+](=O)[O-])OO: O-O, 46.4
O=[N+]([O-])N1CCN(O)CC1: N-N, 47.7
CC#CCC(=O)OOC: O-O, 35.9
O=C(O)c1ccc(N[N+](=O)[O-])o1: N-N, 21.3